**Proton affinities of C#COc1nnon1 (calculated, isolated molecules, 298.15 K, machine-learned potential, ±0.5 kcal/mol)**

| ion formed | atom | proton affinity (kcal/mol) |
| --- | --- | --- |
| C#COc1nno[nH+]1 | N | 171.8 |
| C#COc1non[nH+]1 | N | 171.5 |
| C#COc1n[nH+]on1 | N | 163.1 |
| C#C[OH+]c1nnon1 | O | 131.5 |